Computed bond dissociation enthalpy by substituent (gas phase, 298.15 K, machine-learned potential, ±0.6 kcal/mol)

substituent: molecule | product | bond dissociation enthalpy (kcal/mol)
hydroxymethyl: CCCC(=O)N(C)CCO | CCCC(=O)N(C)[CH]CO + [H] | 94.3
cyano: CCCC(=O)N(C)CC#N | CCCC(=O)N(C)[CH]C#N + [H] | 84.2
aminomethyl: CCCC(=O)N(C)CCN | CCCC(=O)N(C)[CH]CN + [H] | 94.9
bromo: CCCC(=O)N(C)CBr | CCCC(=O)N(C)[CH]Br + [H] | 96.6
nitro: CCCC(=O)N(C)C[N+](=O)[O-] | CCCC(=O)N(C)[CH][N+](=O)[O-] + [H] | 93.8
4-aminophenyl: CCCC(=O)N(C)Cc1ccc(N)cc1 | CCCC(=O)N(C)[CH]c1ccc(N)cc1 + [H] | 84.5
methyl: CCCC(=O)N(C)CC | C[CH]N(C)C(=O)CCC + [H] | 92.4
phenoxy: CCCC(=O)N(C)COc1ccccc1 | CCCC(=O)N(C)[CH]Oc1ccccc1 + [H] | 96.1

chloro: NC(=O)CNC(=O)c1cccc(Cl)c1 | NC(=O)CNC(=O)c1cc[c]c(Cl)c1 + [H] | 114.8
amino: NC(=O)CNC(=O)c1cccc(N)c1 | NC(=O)CNC(=O)c1cc[c]c(N)c1 + [H] | 113.5
cyclopropyl: NC(=O)CNC(=O)c1cccc(C2CC2)c1 | NC(=O)CNC(=O)c1cc[c]c(C2CC2)c1 + [H] | 112.6
methoxycarbonyl: COC(=O)c1cccc(C(=O)NCC(N)=O)c1 | COC(=O)c1[c]ccc(C(=O)NCC(N)=O)c1 + [H] | 114.1
trifluoromethyl: NC(=O)CNC(=O)c1cccc(C(F)(F)F)c1 | NC(=O)CNC(=O)c1cc[c]c(C(F)(F)F)c1 + [H] | 114.1
acetamido: CC(=O)Nc1cccc(C(=O)NCC(N)=O)c1 | CC(=O)Nc1[c]ccc(C(=O)NCC(N)=O)c1 + [H] | 113.3
methylsulfonyl: CS(=O)(=O)c1cccc(C(=O)NCC(N)=O)c1 | CS(=O)(=O)c1[c]ccc(C(=O)NCC(N)=O)c1 + [H] | 114.7
methoxy: COc1cccc(C(=O)NCC(N)=O)c1 | COc1[c]ccc(C(=O)NCC(N)=O)c1 + [H] | 113.5

propynyl: CC#CCC(=O)SCc1cccs1 | CC#CC[C]=O + [S]Cc1cccs1 | 77.1
hydroxymethyl: O=C(CCO)SCc1cccs1 | O=[C]CCO + [S]Cc1cccs1 | 77.9
H: CC(=O)SCc1cccs1 | C[C]=O + [S]Cc1cccs1 | 77.0
mercapto: O=C(CS)SCc1cccs1 | O=[C]CS + [S]Cc1cccs1 | 76.7
chloromethyl: O=C(CCCl)SCc1cccs1 | O=[C]CCCl + [S]Cc1cccs1 | 77.6
nitro: O=C(C[N+](=O)[O-])SCc1cccs1 | O=[C]C[N+](=O)[O-] + [S]Cc1cccs1 | 77.2